Conformers, calculated (isolated molecules, atoms numbered as in the SMILES, hydrogens last, ±0.1 kcal/mol):

CC/C=C/OCC(C)(C)C:

conformer  shape                                                                    relative energy (kcal/mol)
1          C1-C2-C3-C4 118°; C3-C4-O5-C6 0°; C4-O5-C6-C7 -179°; O5-C6-C7-C8 -61°    0.00
2          C1-C2-C3-C4 0°; C3-C4-O5-C6 -1°; C4-O5-C6-C7 -179°; O5-C6-C7-C8 60°      0.64
3          C1-C2-C3-C4 119°; C3-C4-O5-C6 167°; C4-O5-C6-C7 178°; O5-C6-C7-C8 -180°  2.01
4          C1-C2-C3-C4 120°; C3-C4-O5-C6 155°; C4-O5-C6-C7 170°; O5-C6-C7-C8 60°    2.03
5          C1-C2-C3-C4 117°; C3-C4-O5-C6 -167°; C4-O5-C6-C7 178°; O5-C6-C7-C8 -61°  2.05

CC/C=C/OCC(N)=O:

conformer  shape                                                                                    relative energy (kcal/mol)
1          C1-C2-C3-C4 121°; C3-C4-O5-C6 1°; C4-O5-C6-C7 -180°; O5-C6-C7-N8 2°; C6-C7-N8-H19 -1°    0.00
2          C1-C2-C3-C4 119°; C3-C4-O5-C6 -5°; C4-O5-C6-C7 77°; O5-C6-C7-N8 25°; C6-C7-N8-H19 -12°   0.40
3          C1-C2-C3-C4 -117°; C3-C4-O5-C6 -6°; C4-O5-C6-C7 77°; O5-C6-C7-N8 25°; C6-C7-N8-H19 -12°  0.44
4          C1-C2-C3-C4 2°; C3-C4-O5-C6 0°; C4-O5-C6-C7 -180°; O5-C6-C7-N8 1°; C6-C7-N8-H19 0°       0.54
5          C1-C2-C3-C4 2°; C3-C4-O5-C6 -5°; C4-O5-C6-C7 76°; O5-C6-C7-N8 26°; C6-C7-N8-H19 -176°    1.00

CC/C=C\OCC(N)=O:

conformer  shape                                                                                     relative energy (kcal/mol)
1          C1-C2-C3-C4 118°; C3-C4-O5-C6 166°; C4-O5-C6-C7 -82°; O5-C6-C7-N8 -8°; C6-C7-N8-H19 2°    0.00
2          C1-C2-C3-C4 120°; C3-C4-O5-C6 -167°; C4-O5-C6-C7 82°; O5-C6-C7-N8 10°; C6-C7-N8-H19 -3°   0.02
3          C1-C2-C3-C4 -119°; C3-C4-O5-C6 162°; C4-O5-C6-C7 -81°; O5-C6-C7-N8 -10°; C6-C7-N8-H19 3°  0.03
4          C1-C2-C3-C4 -116°; C3-C4-O5-C6 -177°; C4-O5-C6-C7 82°; O5-C6-C7-N8 8°; C6-C7-N8-H19 0°    0.04
5          C1-C2-C3-C4 110°; C3-C4-O5-C6 161°; C4-O5-C6-C7 169°; O5-C6-C7-N8 -4°; C6-C7-N8-H19 1°    0.24

CC/C=C/OCC1CC1:

conformer  shape                                                                    relative energy (kcal/mol)
1          C1-C2-C3-C4 118°; C3-C4-O5-C6 -1°; C4-O5-C6-C7 -179°; O5-C6-C7-C8 -152°  0.00
2          C1-C2-C3-C4 -118°; C3-C4-O5-C6 0°; C4-O5-C6-C7 180°; O5-C6-C7-C8 36°     0.58
3          C1-C2-C3-C4 121°; C3-C4-O5-C6 1°; C4-O5-C6-C7 79°; O5-C6-C7-C8 79°       1.06
4          C1-C2-C3-C4 114°; C3-C4-O5-C6 -1°; C4-O5-C6-C7 -79°; O5-C6-C7-C8 -80°    1.11

CC/C=C/OCCOC:

conformer  shape                                                                                       relative energy (kcal/mol)
1          C1-C2-C3-C4 -118°; C3-C4-O5-C6 -1°; C4-O5-C6-C7 180°; O5-C6-C7-O8 -180°; C6-C7-O8-C9 -179°  0.00
2          C1-C2-C3-C4 3°; C3-C4-O5-C6 1°; C4-O5-C6-C7 180°; O5-C6-C7-O8 78°; C6-C7-O8-C9 -78°         1.26
3          C1-C2-C3-C4 118°; C3-C4-O5-C6 1°; C4-O5-C6-C7 -180°; O5-C6-C7-O8 -65°; C6-C7-O8-C9 -73°     1.46
4          C1-C2-C3-C4 119°; C3-C4-O5-C6 1°; C4-O5-C6-C7 80°; O5-C6-C7-O8 72°; C6-C7-O8-C9 -176°       1.48
5          C1-C2-C3-C4 -116°; C3-C4-O5-C6 0°; C4-O5-C6-C7 80°; O5-C6-C7-O8 73°; C6-C7-O8-C9 -175°      1.52

CC/C=C/OCCc1ccccc1:

conformer  shape                                                                                    relative energy (kcal/mol)
1          C1-C2-C3-C4 -118°; C3-C4-O5-C6 0°; C4-O5-C6-C7 180°; O5-C6-C7-C8 -180°; C6-C7-C8-C9 88°  0.00
2          C1-C2-C3-C4 119°; C3-C4-O5-C6 1°; C4-O5-C6-C7 178°; O5-C6-C7-C8 -67°; C6-C7-C8-C9 -93°   0.40
3          C1-C2-C3-C4 -116°; C3-C4-O5-C6 0°; C4-O5-C6-C7 179°; O5-C6-C7-C8 -67°; C6-C7-C8-C9 -96°  0.44
4          C1-C2-C3-C4 0°; C3-C4-O5-C6 0°; C4-O5-C6-C7 180°; O5-C6-C7-C8 -180°; C6-C7-C8-C9 -88°    0.63
5          C1-C2-C3-C4 118°; C3-C4-O5-C6 2°; C4-O5-C6-C7 80°; O5-C6-C7-C8 -179°; C6-C7-C8-C9 87°    1.05